## Isomers (computed, gas phase, 298.15 K)

### C8H10BrNO2S (±2 kJ/mol)

isomer: ΔH relative to the lowest isomer listed (kJ/mol)
- O=S(=O)(CBr)NCc1ccccc1: 0.0
- CS(=O)(=O)CNc1cccc(Br)c1: 6.0

### C5H4N2O2S2 (±2 kJ/mol)

- CS(=O)(=O)c1nc(C#N)cs1: 0.0
- CS(=O)(=O)c1csc(C#N)n1: 9.3

### C16H24F3N2OP (±1.4 kJ/mol)

- C[P@@](CC#C[C@@H]1CO[C@@H](C(F)(F)F)C1)[C@]12CCC[C@H]1NCNC2: 0.0
- C[P@@](CC#C[C@@H]1CO[C@H](C(F)(F)F)C1)[C@@]12CCC[C@@H]1NCNC2: 2.9
- C[P@@](CC#C[C@@H]1CO[C@@H](C(F)(F)F)C1)[C@@]12CCC[C@H]1NCNC2: 12.0
- C[P@@](CC#C[C@H]1CO[C@@H](C(F)(F)F)C1)[C@]12CCC[C@@H]1NCNC2: 20.3

### C14H15ClO (±1.1 kJ/mol)

- C=C[C@@H](C=O)C[C@H](C=C)c1ccc(Cl)cc1: 0.0
- C=C[C@@H](C=O)C[C@@H](C=C)c1ccc(Cl)cc1: 1.3